Calculated positions (Å), relaxed molecules. Atoms in no particular order

{"atoms": ["O", "N", "C", "H", "H", "H", "S", "H", "C", "C", "C", "O", "H", "H", "C", "H", "C"],
 "positions": [[-1.362, -1.494, 0.917], [0.076, 2.823, -2.332], [-1.775, -2.603, 1.72], [-2.851, -2.661, 1.603], [-1.509, -2.435, 2.76], [0.769, 3.552, -2.382], [-0.834, 0.782, -0.811], [-1.3, -3.517, 1.374], [-0.036, -1.259, 0.939], [0.327, -0.124, 0.097], [0.392, 1.83, -1.414], [0.748, -1.913, 1.583], [2.536, 2.021, -1.21], [-0.849, 3.208, -2.234], [1.59, 0.37, -0.08], [2.444, -0.071, 0.41], [1.637, 1.489, -0.943]]}

SMILES: COC(=O)c1ccc(N)s1

{"atoms": ["H", "C", "C", "C", "C", "H", "O", "H", "H", "H", "C", "C", "H", "O", "C", "H", "N", "H", "H"],
 "positions": [[0.528, 0.439, -1.82], [0.094, -1.282, -0.705], [-0.262, 2.484, -0.364], [0.382, -2.388, -0.32], [-0.46, 3.382, 0.771], [1.074, -0.04, 1.036], [0.955, 0.901, 0.856], [-1.091, 2.612, -1.057], [-1.197, 0.134, -1.579], [-0.13, -4.416, -0.082], [-0.215, 1.025, 0.104], [0.703, -3.744, 0.119], [1.581, -4.121, -0.399], [-1.348, 0.698, 0.857], [-0.217, 0.087, -1.105], [0.902, -3.764, 1.189], [-0.651, 4.049, 1.696], [-1.315, 1.208, 1.674], [0.669, 2.737, -0.868]]}

SMILES: CC#CCC(O)(O)CC#N